Computed conformers (isolated molecules, atoms numbered as in the SMILES, hydrogens last, from a machine-learned potential, ±0.004 eV):

Br[C@H]1CCCC[C@H]1Br

{"conformer": "1", "shape": "Br1 on C2 axial; Br8 on C7 equatorial", "delta_e_ev": 0.000}
{"conformer": "2", "shape": "differs in other angles", "delta_e_ev": 0.275}

Br[C@H]1CCCC[C@@H]1Br

{"conformer": "1", "shape": "Br1 on C2 axial; Br8 on C7 axial", "delta_e_ev": 0.000}
{"conformer": "2", "shape": "Br1 on C2 equatorial; Br8 on C7 equatorial", "delta_e_ev": 0.065}

CS[C@]1(C)C[C@](C#N)(N(C)CNO)C[C@H](NOCO)[C@H]1C(F)F

{"conformer": "1", "shape": "C1-S2-C3-C4 50°; C5-C6-N9-C10 68°; C6-N9-C11-N12 -72°; N9-C11-N12-O13 75°; C11-N12-O13-H38 126°; S2 on C3 equatorial; C4 on C3 axial; C7 on C6 axial; N9 on C6 equatorial; N16 on C15 equatorial; C21 on C20 equatorial", "delta_e_ev": 0.000}
{"conformer": "2", "shape": "C1-S2-C3-C4 72°; C5-C6-N9-C10 -177°; C6-N9-C11-N12 47°; N9-C11-N12-O13 75°; C11-N12-O13-H38 -117°; S2 on C3 equatorial; C4 on C3 axial; C7 on C6 axial; N9 on C6 equatorial; N16 on C15 equatorial; C21 on C20 equatorial; hydrogen bond O13-H···N8 2.26 Å", "delta_e_ev": 0.071}
{"conformer": "3", "shape": "C1-S2-C3-C4 72°; C5-C6-N9-C10 65°; C6-N9-C11-N12 -74°; N9-C11-N12-O13 91°; C11-N12-O13-H38 -119°; S2 on C3 equatorial; C4 on C3 axial; C7 on C6 axial; N9 on C6 equatorial; N16 on C15 equatorial; C21 on C20 equatorial", "delta_e_ev": 0.118}
{"conformer": "4", "shape": "C1-S2-C3-C4 72°; C5-C6-N9-C10 54°; C6-N9-C11-N12 72°; N9-C11-N12-O13 -99°; C11-N12-O13-H38 138°; S2 on C3 equatorial; C4 on C3 axial; C7 on C6 axial; N9 on C6 equatorial; N16 on C15 equatorial; C21 on C20 equatorial", "delta_e_ev": 0.233}
{"conformer": "5", "shape": "C1-S2-C3-C4 -30°; C5-C6-N9-C10 179°; C6-N9-C11-N12 74°; N9-C11-N12-O13 -91°; C11-N12-O13-H38 120°; S2 on C3 equatorial; C4 on C3 axial; C7 on C6 axial; N9 on C6 equatorial; N16 on C15 equatorial; C21 on C20 equatorial", "delta_e_ev": 0.264}

CS[C@]1(C)C[C@](C#N)(N(C)CNO)C[C@H](NOCO)[C@@H]1C(F)F

{"conformer": "1", "shape": "C1-S2-C3-C4 60°; C5-C6-N9-C10 -176°; C6-N9-C11-N12 48°; N9-C11-N12-O13 75°; C11-N12-O13-H38 -117°; S2 on C3 equatorial; C4 on C3 axial; C7 on C6 axial; N9 on C6 equatorial; N16 on C15 equatorial; C21 on C20 axial", "delta_e_ev": 0.000}
{"conformer": "2", "shape": "C1-S2-C3-C4 -58°; C5-C6-N9-C10 175°; C6-N9-C11-N12 105°; N9-C11-N12-O13 49°; C11-N12-O13-H38 -48°; S2 on C3 equatorial; C4 on C3 axial; C7 on C6 axial; N9 on C6 equatorial; N16 on C15 equatorial; C21 on C20 axial; hydrogen bond O13-H···N9 2.17 Å", "delta_e_ev": 0.192}
{"conformer": "3", "shape": "C1-S2-C3-C4 53°; C5-C6-N9-C10 -54°; C6-N9-C11-N12 -131°; N9-C11-N12-O13 -63°; C11-N12-O13-H38 -128°; S2 on C3 equatorial; C4 on C3 axial; C7 on C6 axial; N9 on C6 equatorial; N16 on C15 equatorial; C21 on C20 axial", "delta_e_ev": 0.227}
{"conformer": "4", "shape": "C1-S2-C3-C4 53°; C5-C6-N9-C10 -179°; C6-N9-C11-N12 71°; N9-C11-N12-O13 -90°; C11-N12-O13-H38 121°", "delta_e_ev": 0.297}

CS[C@]1(C)C[C@](C#N)(N(C)CNO)C[C@@H](NOCO)[C@H]1C(F)F

{"conformer": "1", "shape": "C1-S2-C3-C4 -175°; C5-C6-N9-C10 50°; C6-N9-C11-N12 155°; N9-C11-N12-O13 -81°; C11-N12-O13-H38 113°; S2 on C3 equatorial; C4 on C3 axial; C7 on C6 axial; N9 on C6 equatorial; N16 on C15 axial; C21 on C20 equatorial", "delta_e_ev": 0.000}
{"conformer": "2", "shape": "C1-S2-C3-C4 -28°; C5-C6-N9-C10 -49°; C6-N9-C11-N12 -149°; N9-C11-N12-O13 174°; C11-N12-O13-H38 126°; S2 on C3 equatorial; C4 on C3 axial; C7 on C6 axial; N9 on C6 equatorial; N16 on C15 axial; C21 on C20 equatorial", "delta_e_ev": 0.085}
{"conformer": "3", "shape": "C1-S2-C3-C4 67°; C5-C6-N9-C10 51°; C6-N9-C11-N12 144°; N9-C11-N12-O13 -54°; C11-N12-O13-H38 46°; hydrogen bond O13-H···N9 2.19 Å", "delta_e_ev": 0.218}
{"conformer": "4", "shape": "C1-S2-C3-C4 169°; C5-C6-N9-C10 -175°; C6-N9-C11-N12 68°; N9-C11-N12-O13 64°; C11-N12-O13-H38 129°", "delta_e_ev": 0.227}
{"conformer": "5", "shape": "C1-S2-C3-C4 48°; C5-C6-N9-C10 -70°; C6-N9-C11-N12 56°; N9-C11-N12-O13 52°; C11-N12-O13-H38 127°; S2 on C3 equatorial; C4 on C3 axial; C7 on C6 axial; N9 on C6 equatorial; N16 on C15 axial; C21 on C20 equatorial; hydrogen bond O19-H···N8 2.05 Å", "delta_e_ev": 0.256}

C[Si](C)(C)[C@@H]1CC[C@@H](Cc2ccccc2)CC1

{"conformer": "1", "shape": "C1-Si2-C5-C6 63°; C7-C8-C9-C10 -173°; C8-C9-C10-C11 -105°; Si2 on C5 equatorial; C9 on C8 equatorial", "delta_e_ev": 0.000}
{"conformer": "2", "shape": "C1-Si2-C5-C6 63°; C7-C8-C9-C10 62°; C8-C9-C10-C11 -90°; Si2 on C5 equatorial; C9 on C8 equatorial", "delta_e_ev": 0.029}
{"conformer": "3", "shape": "C1-Si2-C5-C6 -54°; C7-C8-C9-C10 63°; C8-C9-C10-C11 -177°; Si2 on C5 equatorial; C9 on C8 equatorial", "delta_e_ev": 0.229}
{"conformer": "4", "shape": "C1-Si2-C5-C6 55°; C7-C8-C9-C10 -65°; C8-C9-C10-C11 -70°", "delta_e_ev": 0.268}